Geometry and vibrations, calculated (isolated molecules, Å, at the energy minimum):

**C=CCCC[C@@H](Br)OC, C7H13BrO**

Frequencies (harmonic, cm-1): 35, 49, 92, 114, 154, 183, 199, 214, 267, 312, 381, 426, 448, 519, 642, 681, 768, 866, 904, 936, 947, 962, 1022, 1048, 1072, 1110, 1136, 1168, 1184, 1209, 1222, 1243, 1278, 1316, 1322, 1348, 1372, 1390, 1418, 1460, 1478, 1484, 1490, 1497, 1500, 1516, 1693, 3021, 3030, 3041, 3065, 3070, 3076, 3097, 3098, 3121, 3134, 3141, 3161, 3233
Zero-point energy: 499 kJ/mol
Entropy at 298.15 K (vibrations below 60 cm^-1 counted as 60): 443.6 J/(mol K)
Rotational constants (GHz): 1.517, 0.609, 0.533

22
C=CCCC[C@@H](Br)OC C7H13BrO
C 0.42 -0.47 -2.76
C -0.77 -0.52 -2.18
C -1.04 -1.10 -0.82
C -1.65 -0.09 0.15
C -0.82 1.18 0.34
C 0.58 0.87 0.82
Br 1.57 2.61 1.02
O 0.54 0.19 2.01
C 1.78 -0.34 2.42
H 0.56 -0.04 -3.74
H 1.30 -0.89 -2.27
H -1.63 -0.09 -2.69
H -0.11 -1.51 -0.41
H -1.73 -1.94 -0.92
H -1.80 -0.57 1.11
H -2.64 0.21 -0.22
H -1.29 1.83 1.08
H -0.73 1.73 -0.59
H 1.19 0.36 0.08
H 2.48 0.46 2.65
H 1.59 -0.93 3.30
H 2.21 -0.97 1.63

**C=CN(C)C, C4H9N**

Frequencies (harmonic, cm-1): 156, 230, 234, 296, 328, 422, 567, 711, 814, 817, 995, 1023, 1085, 1127, 1129, 1175, 1288, 1335, 1383, 1444, 1452, 1484, 1493, 1498, 1517, 1531, 1683, 2974, 2980, 3084, 3088, 3130, 3134, 3166, 3179, 3267
Zero-point energy: 330 kJ/mol
Entropy at 298.15 K (vibrations below 60 cm^-1 counted as 60): 317.6 J/(mol K)
Rotational constants (GHz): 8.626, 4.155, 2.985

14
C=CN(C)C C4H9N
C -1.76 1.05 -0.16
C -0.73 0.45 -0.76
N 0.15 -0.46 -0.20
C 0.07 -0.64 1.23
C 1.51 -0.39 -0.71
H -2.42 1.68 -0.74
H -1.99 0.92 0.89
H -0.55 0.63 -1.82
H 0.77 -1.42 1.53
H -0.94 -0.96 1.50
H 0.30 0.28 1.78
H 1.49 -0.32 -1.79
H 2.06 0.47 -0.31
H 2.04 -1.30 -0.44

**O=C(O)c1ccc(C2CC2)cn1, C9H9NO2**

Frequencies (harmonic, cm-1): 51, 88, 107, 141, 213, 229, 314, 372, 418, 431, 535, 544, 598, 653, 706, 729, 744, 793, 808, 833, 834, 878, 915, 928, 958, 1004, 1044, 1055, 1070, 1080, 1131, 1132, 1157, 1204, 1207, 1244, 1272, 1316, 1326, 1380, 1423, 1452, 1478, 1515, 1530, 1620, 1645, 1833, 3147, 3150, 3171, 3176, 3183, 3223, 3235, 3248, 3616
Zero-point energy: 437 kJ/mol
Entropy at 298.15 K (vibrations below 60 cm^-1 counted as 60): 414.6 J/(mol K)
Rotational constants (GHz): 3.142, 0.465, 0.419

21
O=C(O)c1ccc(C2CC2)cn1 C9H9NO2
O -3.01 -1.28 -2.99
C -1.83 -1.09 -3.02
O -1.10 -1.25 -4.13
C -1.03 -0.65 -1.83
C -1.65 -0.44 -0.61
C -0.87 -0.03 0.46
C 0.50 0.16 0.28
C 1.41 0.59 1.36
C 0.93 1.56 2.41
C 1.17 0.14 2.78
C 1.02 -0.08 -1.00
N 0.27 -0.48 -2.03
H -0.18 -1.03 -3.88
H -2.71 -0.60 -0.52
H -1.32 0.14 1.43
H 2.44 0.69 1.06
H 1.63 2.31 2.75
H -0.09 1.90 2.33
H 2.04 -0.10 3.38
H 0.31 -0.50 2.95
H 2.07 0.05 -1.19

**C=Cn1nnnc1N(C)CCO, C6H11N5O**

Frequencies (harmonic, cm-1): 42, 73, 102, 121, 159, 171, 214, 248, 268, 288, 364, 392, 400, 426, 505, 606, 649, 673, 716, 729, 766, 882, 904, 926, 990, 1007, 1015, 1036, 1083, 1096, 1113, 1138, 1162, 1190, 1241, 1248, 1296, 1321, 1343, 1358, 1389, 1404, 1430, 1444, 1462, 1492, 1497, 1500, 1513, 1519, 1597, 1701, 3007, 3029, 3033, 3113, 3119, 3124, 3166, 3179, 3220, 3282, 3804
Zero-point energy: 492 kJ/mol
Entropy at 298.15 K (vibrations below 60 cm^-1 counted as 60): 447.0 J/(mol K)
Rotational constants (GHz): 1.327, 0.806, 0.536

23
C=Cn1nnnc1N(C)CCO C6H11N5O
C 2.64 2.07 -0.67
C 1.72 1.15 -0.41
N 0.83 0.67 -1.39
N 0.98 0.95 -2.71
N 0.09 0.27 -3.34
N -0.68 -0.46 -2.48
C -0.21 -0.20 -1.28
N -0.64 -0.75 -0.09
C -1.58 -1.85 -0.30
C -1.09 0.20 0.93
C -0.73 -0.30 2.31
O 0.66 -0.51 2.43
H 3.30 2.38 0.13
H 2.75 2.51 -1.65
H 1.58 0.70 0.56
H -1.16 -2.57 -0.99
H -1.76 -2.34 0.66
H -2.54 -1.50 -0.70
H -0.61 1.16 0.76
H -2.18 0.35 0.85
H -1.28 -1.21 2.55
H -1.00 0.45 3.05
H 0.89 -1.18 1.77

**Clc1cccc(/C=C\c2cccs2)c1, C12H9ClS**

Frequencies (harmonic, cm-1): 9, 34, 48, 121, 168, 192, 227, 251, 329, 416, 434, 442, 486, 502, 550, 560, 606, 662, 689, 692, 712, 740, 750, 770, 811, 845, 869, 890, 915, 916, 930, 980, 993, 1016, 1069, 1097, 1101, 1117, 1154, 1183, 1234, 1244, 1283, 1298, 1331, 1370, 1432, 1446, 1473, 1512, 1555, 1613, 1641, 1681, 3150, 3170, 3186, 3201, 3205, 3206, 3216, 3227, 3252
Zero-point energy: 450 kJ/mol
Entropy at 298.15 K (vibrations below 60 cm^-1 counted as 60): 460.0 J/(mol K)
Rotational constants (GHz): 0.920, 0.359, 0.307

23
Clc1cccc(/C=C\c2cccs2)c1 C12H9ClS
Cl -3.59 1.81 -0.92
C -2.02 1.94 -0.18
C -1.89 2.62 1.02
C -0.63 2.73 1.59
C 0.47 2.17 0.98
C 0.33 1.47 -0.23
C 1.51 0.85 -0.88
C 1.73 -0.46 -1.01
C 0.97 -1.59 -0.50
C 1.28 -2.90 -0.75
C 0.42 -3.82 -0.09
C -0.53 -3.18 0.66
S -0.39 -1.48 0.56
C -0.93 1.37 -0.81
H -2.76 3.06 1.49
H -0.52 3.26 2.53
H 1.45 2.25 1.43
H 2.24 1.53 -1.30
H 2.63 -0.76 -1.55
H 2.11 -3.19 -1.38
H 0.50 -4.89 -0.17
H -1.31 -3.62 1.25
H -1.06 0.84 -1.74

**C#CC[P@@](COC)N(c1nnn(C(=O)O)n1)c1nnno1, C8H9N8O4P**

Frequencies (harmonic, cm-1): 21, 23, 30, 42, 58, 62, 67, 80, 100, 114, 129, 151, 160, 187, 220, 238, 247, 283, 306, 327, 330, 374, 389, 428, 463, 475, 485, 584, 616, 641, 652, 662, 667, 683, 712, 740, 759, 761, 764, 793, 832, 894, 936, 958, 971, 978, 1008, 1015, 1040, 1094, 1141, 1159, 1174, 1183, 1208, 1219, 1224, 1226, 1240, 1269, 1339, 1342, 1398, 1420, 1432, 1450, 1455, 1476, 1500, 1504, 1520, 1556, 1594, 1927, 2174, 2993, 3008, 3059, 3060, 3072, 3119, 3150, 3458, 3679
Zero-point energy: 528 kJ/mol
Entropy at 298.15 K (vibrations below 60 cm^-1 counted as 60): 633.4 J/(mol K)
Rotational constants (GHz): 0.438, 0.184, 0.165

30
C#CC[P@@](COC)N(c1nnn(C(=O)O)n1)c1nnno1 C8H9N8O4P
C 2.59 0.17 2.23
C 1.47 -0.26 2.29
C 0.10 -0.75 2.25
P -0.34 -1.16 0.50
C -2.17 -1.08 0.62
O -2.50 -2.21 1.39
C -3.90 -2.30 1.61
N 0.00 0.37 -0.30
C 0.88 0.30 -1.39
N 0.59 -0.41 -2.51
N 1.62 -0.28 -3.28
N 2.49 0.49 -2.62
C 3.77 0.85 -3.20
O 4.54 1.54 -2.62
O 3.92 0.32 -4.40
N 2.07 0.87 -1.42
C -0.37 1.61 0.13
N -1.11 1.87 1.18
N -1.23 3.23 1.15
N -0.63 3.76 0.20
O -0.02 2.68 -0.55
H 3.58 0.56 2.20
H -0.01 -1.68 2.80
H -0.59 -0.01 2.65
H -2.51 -0.15 1.10
H -2.60 -1.14 -0.39
H -4.26 -1.43 2.16
H -4.07 -3.20 2.19
H -4.44 -2.37 0.66
H 3.13 -0.20 -4.63